**Calculated electron affinities of radicals (isolated molecules, 298.15 K, from a machine-learned potential, ±0.6 kcal/mol)**

| radical | anion | electron affinity (kcal/mol) |
| --- | --- | --- |
| [C]#CC1CCC(C#C)C(C=O)C1 | [C-]#CC1CCC(C#C)C(C=O)C1 | 75.6 |
| [C]#CC1CCC(C#C)CC1C=O | [C-]#CC1CCC(C#C)CC1C=O | 77.0 |
| C#CC1CCC(C#C)[C](C=O)C1 | C#CC1CCC(C#C)[C-](C=O)C1 | 46.7 |
| [C]#CC1CCC(C(=O)O)C(NC(C)=O)C1 | [C-]#CC1CCC(C(=O)O)C(NC(C)=O)C1 | 76.6 |
| C#CC1CCC(C([O])=O)C(NC(C)=O)C1 | C#CC1CCC(C(=O)[O-])C(NC(C)=O)C1 | 94.3 |
| C#CC1CCC(C(=O)O)C([N]C(C)=O)C1 | C#CC1CCC(C(=O)O)C([N-]C(C)=O)C1 | 70.1 |
| [C]#CC1CCC(C(=O)OC)C(SC)C1 | [C-]#CC1CCC(C(=O)OC)C(SC)C1 | 73.9 |
| C#CC1CC[C](C(=O)OC)C(SC)C1 | C#CC1CC[C-](C(=O)OC)C(SC)C1 | 46.0 |
| [C]#CC1CCC(C)CC1C | [C-]#CC1CCC(C)CC1C | 69.0 |
| [C]#CC1CCC(Cc2ccccc2)C(C#C)C1 | [C-]#CC1CCC(Cc2ccccc2)C(C#C)C1 | 72.4 |
| [C]#CC1CC(C#C)CCC1Cc1ccccc1 | [C-]#CC1CC(C#C)CCC1Cc1ccccc1 | 75.8 |
| [C]#CC1CCC(Cl)CC1Cl | [C-]#CC1CCC(Cl)CC1Cl | 77.6 |
| [C]#CC1CCC(N(C)C)CC1OC(C)=O | [C-]#CC1CCC(N(C)C)CC1OC(C)=O | 73.2 |
| C#CC1CCC(N(C)C)CC1OC([CH2])=O | C#CC1CCC(N(C)C)CC1OC([CH2-])=O | 46.5 |
| [C]#CC1CCC(S(C)(=O)=O)C(O)C1 | [C-]#CC1CCC(S(C)(=O)=O)C(O)C1 | 82.7 |
| C#CC1CC[C](S(C)(=O)=O)C(O)C1 | C#CC1CC[C-](S(C)(=O)=O)C(O)C1 | 52.5 |
| C#CC1CCC(S([CH2])(=O)=O)C(O)C1 | C#CC1CCC(S([CH2-])(=O)=O)C(O)C1 | 62.6 |
| C#CC1CCC(S(C)(=O)=O)C([O])C1 | C#CC1CCC(S(C)(=O)=O)C([O-])C1 | 66.3 |
| [C]#CC1CCC(c2ccccc2)C(C(=O)O)C1 | [C-]#CC1CCC(c2ccccc2)C(C(=O)O)C1 | 75.1 |
| C#CC1CCC(c2ccccc2)[C](C(=O)O)C1 | C#CC1CCC(c2ccccc2)[C-](C(=O)O)C1 | 43.7 |
| C#CC1CCC(c2ccccc2)C(C([O])=O)C1 | C#CC1CCC(c2ccccc2)C(C(=O)[O-])C1 | 84.0 |
| C=CC1CC(C)CC[C]1C(C)=O | C=CC1CC(C)CC[C-]1C(C)=O | 38.4 |
| [CH2]C(=O)C1CCC(C)CC1C=C | C=CC1CC(C)CCC1C([CH2-])=O | 46.1 |
| C=CC1CC(N(C)C)CC[C]1C(C)=O | C=CC1CC(N(C)C)CC[C-]1C(C)=O | 38.8 |
| [CH2]C(=O)C1CCC(N(C)C)CC1C=C | C=CC1CC(N(C)C)CCC1C([CH2-])=O | 49.8 |